## Computed geometry and vibrations of O/N=C(/CS)c1cccs1, C6H7NOS2 (gas phase, Å, at the energy minimum)

17
C6H7NOS2
N -1.3580 0.8905 1.5819
H -2.8575 1.9303 1.2324
C 1.1457 -0.2352 -2.3539
C 0.1289 0.5266 -2.8632
S -0.9420 1.0696 -1.6557
H 1.5786 -0.2207 1.7625
H 1.9243 -0.6782 -2.9543
H -0.0433 0.7946 -3.8924
H 1.7409 -0.9560 -0.3641
C -0.0371 0.2819 -0.4106
H 0.3149 -0.0377 2.9809
O -2.1917 1.5340 0.6661
S 0.3378 -2.2143 1.9491
C 1.0490 -0.3749 -0.9526
C 0.5290 -0.4060 1.9827
C -0.3621 0.3095 1.0088
H -0.9574 -2.2140 2.2824

Harmonic vibrations (cm^-1): 47, 75, 124, 184, 194, 219, 292, 319, 363, 403, 468, 510, 567, 599, 670, 702, 722, 734, 767, 809, 846, 876, 922, 968, 1034, 1041, 1094, 1104, 1203, 1259, 1279, 1331, 1370, 1400, 1461, 1475, 1550, 1664, 2707, 3085, 3150, 3220, 3233, 3249, 3841
Zero-point energy: 3.294 eV
Entropy at 298.15 K (vibrations below 60 cm^-1 counted as 60): 417.7 J/(mol K)
Rotational constants (GHz): 1.450, 0.773, 0.538